## Conformers of NCc1nncc(NCO/N=C(/c2nc(CN)no2)[C@@H](O)Cl)n1, computed (isolated molecules, atoms numbered as in the SMILES, hydrogens last, machine-learned potential, ±0.4 kJ/mol)

conformer: shape | energy above the lowest (kJ/mol)
- 1: H24-N1-C2-C3 66°; N1-C2-C3-N4 136°; C6-C7-N8-C9 -168°; C7-N8-C9-O10 52°; N8-C9-O10-N11 57°; hydrogen bond O21-H···N1 1.85 Å | 0.0
- 2: H24-N1-C2-C3 -56°; N1-C2-C3-N4 66°; C6-C7-N8-C9 -28°; C7-N8-C9-O10 -55°; N8-C9-O10-N11 -67°; hydrogen bond O21-H···N14 1.94 Å | 2.9
- 3: H24-N1-C2-C3 -176°; N1-C2-C3-N4 -127°; C6-C7-N8-C9 56°; C7-N8-C9-O10 77°; N8-C9-O10-N11 -65°; hydrogen bond O21-H···N14 1.91 Å | 4.7
- 4: H24-N1-C2-C3 44°; N1-C2-C3-N4 -27°; C6-C7-N8-C9 -179°; C7-N8-C9-O10 65°; N8-C9-O10-N11 175°; hydrogen bond O21-H···O10 2.02 Å; hydrogen bond O21-H···N23 2.20 Å | 9.3
- 5: H24-N1-C2-C3 62°; N1-C2-C3-N4 56°; C6-C7-N8-C9 -169°; C7-N8-C9-O10 68°; N8-C9-O10-N11 -171°; hydrogen bond O21-H···N14 1.94 Å | 13.2